Reaction enthalpies from bond strengths, computed (gas phase, 298.15 K, bond dissociation enthalpies in kJ/mol, ±2 kJ/mol)

CN(C)C(O)C=CC=O + C -> CC=O + C=CC(O)N(C)C
Broken: C-C in CN(C)C(O)C=CC=O 409, C-H in C 438
Formed: C-C in CC=O 353, C-H in C=CC(O)N(C)C 467
ΔH = 847 - 820 = 27 kJ/mol